Calculated conformers (gas phase, atoms numbered as in the SMILES, hydrogens last, ±0.4 kJ/mol):

CNc1nnc(C(=O)N/C=N/[C@H]2CC[C@@H]3CC[C@@H]3C2)cc1S

conformer	shape	ΔE (kJ/mol)
1	C1-N2-C3-N4 -9°; N5-C6-C7-O8 180°; C6-C7-N9-C10 -178°; C7-N9-C10-N11 180°; C10-N11-C12-C13 122°	0.0
2	C1-N2-C3-N4 -9°; N5-C6-C7-O8 -179°; C6-C7-N9-C10 -180°; C7-N9-C10-N11 -179°; C10-N11-C12-C13 124°	11.5
3	C1-N2-C3-N4 10°; N5-C6-C7-O8 180°; C6-C7-N9-C10 -179°; C7-N9-C10-N11 179°; C10-N11-C12-C13 -39°	24.0
4	C1-N2-C3-N4 -8°; N5-C6-C7-O8 179°; C6-C7-N9-C10 -178°; C7-N9-C10-N11 -3°; C10-N11-C12-C13 121°; hydrogen bond N9-H···N5 2.11 Å	28.1

CNc1nnc(C(=O)N/C=N\[C@H]2CC[C@H]3CC[C@H]3C2)cc1S

conformer	shape	ΔE (kJ/mol)
1	C1-N2-C3-N4 -8°; N5-C6-C7-O8 180°; C6-C7-N9-C10 179°; C7-N9-C10-N11 -179°; C10-N11-C12-C13 157°	0.0
2	C1-N2-C3-N4 8°; N5-C6-C7-O8 -179°; C6-C7-N9-C10 -178°; C7-N9-C10-N11 -178°; C10-N11-C12-C13 154°	6.6
3	C1-N2-C3-N4 -9°; N5-C6-C7-O8 -179°; C6-C7-N9-C10 -179°; C7-N9-C10-N11 -177°; C10-N11-C12-C13 155°	7.9
4	C1-N2-C3-N4 10°; N5-C6-C7-O8 177°; C6-C7-N9-C10 173°; C7-N9-C10-N11 -175°; C10-N11-C12-C13 -61°	18.0
5	C1-N2-C3-N4 -10°; N5-C6-C7-O8 -175°; C6-C7-N9-C10 -168°; C7-N9-C10-N11 -56°; C10-N11-C12-C13 121°; hydrogen bond N9-H···N5 2.14 Å	23.3

CSc1cocc1/C=N/c1cc(CO)ccc1C=O

conformer	shape	ΔE (kJ/mol)
1	C1-S2-C3-C4 -2°; C6-C7-C8-N9 -178°; C8-N9-C10-C11 -41°; C11-C12-C13-O14 -30°; C12-C13-O14-H29 -63°	0.0
2	C1-S2-C3-C4 -116°; C6-C7-C8-N9 171°; C8-N9-C10-C11 42°; C11-C12-C13-O14 -40°; C12-C13-O14-H29 -62°	2.5
3	C1-S2-C3-C4 -106°; C6-C7-C8-N9 7°; C8-N9-C10-C11 45°; C11-C12-C13-O14 -144°; C12-C13-O14-H29 59°	5.8
4	C1-S2-C3-C4 -116°; C6-C7-C8-N9 172°; C8-N9-C10-C11 46°; C11-C12-C13-O14 178°; C12-C13-O14-H29 180°	7.1
5	C1-S2-C3-C4 0°; C6-C7-C8-N9 -4°; C8-N9-C10-C11 -44°; C11-C12-C13-O14 6°; C12-C13-O14-H29 -177°	9.5

CSc1cocc1/C=N\c1cc(CO)ccc1C=O

conformer	shape	ΔE (kJ/mol)
1	C1-S2-C3-C4 109°; C6-C7-C8-N9 -10°; C8-N9-C10-C11 -82°; C11-C12-C13-O14 17°; C12-C13-O14-H29 -174°	0.0
2	C1-S2-C3-C4 -110°; C6-C7-C8-N9 20°; C8-N9-C10-C11 -105°; C11-C12-C13-O14 174°; C12-C13-O14-H29 178°	0.2
3	C1-S2-C3-C4 0°; C6-C7-C8-N9 1°; C8-N9-C10-C11 -91°; C11-C12-C13-O14 -140°; C12-C13-O14-H29 59°	1.4
4	C1-S2-C3-C4 -1°; C6-C7-C8-N9 -1°; C8-N9-C10-C11 89°; C11-C12-C13-O14 -9°; C12-C13-O14-H29 175°	3.1

CC(=O)c1ccc(-c2ccccc2)nn1

conformer	shape	ΔE (kJ/mol)
1	C1-C2-C4-C5 180°; C6-C7-C8-C9 -28°	0.0
2	C1-C2-C4-C5 0°; C6-C7-C8-C9 -27°	29.5

COC(=O)c1cccnc1Cn1ncnc1OC

conformer	shape	ΔE (kJ/mol)
1	C1-O2-C3-O4 -2°; O2-C3-C5-C6 28°; N9-C10-C11-N12 -128°; C10-C11-N12-N13 37°; N15-C16-O17-C18 -9°	0.0
2	C1-O2-C3-O4 -1°; O2-C3-C5-C6 -11°; N9-C10-C11-N12 12°; C10-C11-N12-N13 84°; N15-C16-O17-C18 -3°	0.3
3	C1-O2-C3-O4 -1°; O2-C3-C5-C6 -15°; N9-C10-C11-N12 16°; C10-C11-N12-N13 82°; N15-C16-O17-C18 -2°	0.4
4	C1-O2-C3-O4 4°; O2-C3-C5-C6 -36°; N9-C10-C11-N12 96°; C10-C11-N12-N13 63°; N15-C16-O17-C18 -2°	2.4